**Tautomeric equilibria, calculated (isolated molecules, 298.15 K, from a machine-learned potential, ±0.03 eV)**

{"tautomer_a": "CC(=O)Nc1cc2ccc(C(F)(F)F)cc2o1", "tautomer_b": "CC(=O)N=C1Cc2ccc(C(F)(F)F)cc2O1", "delta_h_a_to_b_ev": 0.373, "delta_g_a_to_b_ev": 0.393, "b_at_equilibrium": "<1"}
{"tautomer_a": "CC(=O)Nc1cc2ccc(C(F)(F)F)cc2o1", "tautomer_b": "C=C(O)N=C1Cc2ccc(C(F)(F)F)cc2O1", "delta_h_a_to_b_ev": 1.134, "delta_g_a_to_b_ev": 1.171, "b_at_equilibrium": "<1"}
{"tautomer_a": "CC(=O)Nc1cc2ccc(C(F)(F)F)cc2o1", "tautomer_b": "CC(O)=Nc1cc2ccc(C(F)(F)F)cc2o1", "delta_h_a_to_b_ev": 0.336, "delta_g_a_to_b_ev": 0.363, "b_at_equilibrium": "<1"}
{"tautomer_a": "CC(=O)Nc1cc2ccc(C(F)(F)F)cc2o1", "tautomer_b": "C=C(O)Nc1cc2ccc(C(F)(F)F)cc2o1", "delta_h_a_to_b_ev": 1.016, "delta_g_a_to_b_ev": 1.036, "b_at_equilibrium": "<1"}
{"tautomer_a": "CC1CC(C2CC2)C(=O)O1", "tautomer_b": "CC1CC(C2CC2)=C(O)O1", "delta_h_a_to_b_ev": 1.020, "delta_g_a_to_b_ev": 1.019, "b_at_equilibrium": "<1"}